Electron affinities of radicals, calculated (gas phase, 298.15 K, ±2 kJ/mol)

radical	anion	electron affinity (kJ/mol)
CS[CH]C(=O)C=CCCc1ccccc1	CS[CH-]C(=O)C=CCCc1ccccc1	176
CS[CH]C(=O)C=CCC(C)C	CS[CH-]C(=O)C=CCC(C)C	182
[CH2]C(=O)NCC=CC(=O)CSC	[CH2-]C(=O)NCC=CC(=O)CSC	182
CS[CH]C(=O)C=CCNC(C)=O	CS[CH-]C(=O)C=CCNC(C)=O	191
CS[CH]C(=O)C=CCC1CC1	CS[CH-]C(=O)C=CCC1CC1	192
CS[CH]C(=O)C=CCC(C)(C)C	CS[CH-]C(=O)C=CCC(C)(C)C	195
CS[CH]C(=O)C=CCS	CS[CH-]C(=O)C=CCS	200
CS[CH]C(=O)C=CCN	CS[CH-]C(=O)C=CCN	201
CS[CH]C(=O)C=CCC=O	CS[CH-]C(=O)C=CCC=O	211
CS[CH]C(=O)C=CCO	CS[CH-]C(=O)C=CCO	227
CSCC(=O)C=CCC[O]	CSCC(=O)C=CCC[O-]	230
CSCC(=O)C=CC[O]	CSCC(=O)C=CC[O-]	234
CS[CH]C(=O)C=CCCO	CS[CH-]C(=O)C=CCCO	236
CS[CH]C(=O)C=CCS(C)(=O)=O	CS[CH-]C(=O)C=CCS(C)(=O)=O	246
CSCC(=O)C=CC[S]	CSCC(=O)C=CC[S-]	249
CSCC(=O)C=C[CH]C(=O)O	CSCC(=O)C=C[CH-]C(=O)O	260
CSCC(=O)C=C[CH]C=O	CSCC(=O)C=C[CH-]C=O	260
[CH2]S(=O)(=O)CC=CC(=O)CSC	[CH2-]S(=O)(=O)CC=CC(=O)CSC	262
CS[CH]C(=O)C=CCC(=O)O	CS[CH-]C(=O)C=CCC(=O)O	282
CSCC(=O)C=C[CH]S(C)(=O)=O	CSCC(=O)C=C[CH-]S(C)(=O)=O	285
CSCC(=O)C=CC[N]C(C)=O	CSCC(=O)C=CC[N-]C(C)=O	302
CSCC(=O)C=CCC([O])=O	CSCC(=O)C=CCC(=O)[O-]	373